Tautomers (calculated, gas phase, 298.15 K, ±2 kJ/mol)

tautomer A	tautomer B	ΔH (A to B) (kJ/mol)	ΔG (A to B) (kJ/mol)
C=CC=CC=CC(O)=N[NH+]=[N-]	C=CCC=CCC(=O)N=[N+]=[N-]	-174	-174
C=CCC=CC=C(O)N=[N+]=[N-]	C=CCC=CCC(=O)N=[N+]=[N-]	-64	-64